Calculated positions (Å) and forces (kJ/mol/Å, ±0.9), a distorted molecule. Atoms in the order of the SMILES, hydrogens last

Fc1ccc([C@H]2CC[C@@H](c3ccncc3)C2)cc1:

Energy above the relaxed shape: 245.6 kJ/mol

| atom | x (Å) | y (Å) | z (Å) | Fx (kJ/mol/Å) | Fy (kJ/mol/Å) | Fz (kJ/mol/Å) |
| --- | --- | --- | --- | --- | --- | --- |
| F1 | -5.429 | 0.148 | 2.631 | -470.9 | -0.6 | 61.2 |
| C2 | -4.211 | 0.109 | 2.375 | 597.3 | -14.3 | -82.5 |
| C3 | -3.741 | -0.293 | 1.061 | -369.5 | 102.9 | 210.2 |
| C4 | -2.438 | -0.280 | 0.809 | 178.8 | -70.0 | -306.3 |
| C5 | -1.484 | 0.016 | 1.764 | 225.9 | 30.9 | -162.4 |
| C6 | 0.032 | 0.018 | 1.386 | -128.7 | 78.9 | 83.3 |
| C7 | 0.565 | -1.348 | 1.042 | -126.3 | -19.2 | -154.2 |
| C8 | 1.923 | -1.061 | 0.501 | -148.2 | -128.3 | -566.6 |
| C9 | 1.778 | 0.331 | -0.184 | 427.4 | 64.8 | -112.3 |
| C10 | 2.023 | 0.317 | -1.674 | -303.8 | -262.4 | -68.9 |
| C11 | 2.778 | 1.230 | -2.370 | -127.0 | -240.3 | -142.2 |
| C12 | 2.869 | 1.105 | -3.724 | 44.4 | -13.3 | -413.9 |
| N13 | 2.225 | 0.181 | -4.590 | 93.3 | 189.9 | 278.2 |
| C14 | 1.410 | -0.598 | -3.895 | -17.3 | -49.5 | 202.2 |
| C15 | 1.244 | -0.639 | -2.460 | 205.5 | 243.0 | -137.3 |
| C16 | 0.480 | 0.894 | 0.156 | -363.9 | 139.9 | 124.6 |
| C17 | -1.918 | 0.408 | 2.969 | -100.5 | 98.8 | 449.0 |
| C18 | -3.292 | 0.476 | 3.387 | 124.8 | -202.8 | -661.7 |
| H19 | -4.533 | -0.434 | 0.322 | 47.6 | -20.4 | 5.6 |
| H20 | -2.140 | -0.483 | -0.269 | -14.7 | 12.5 | 148.5 |
| H21 | 0.552 | 0.367 | 2.280 | 11.6 | 16.5 | 0.7 |
| H22 | 0.595 | -2.022 | 1.861 | -22.1 | -62.1 | 69.8 |
| H23 | -0.123 | -1.736 | 0.245 | 61.1 | -8.2 | 61.9 |
| H24 | 2.552 | -0.961 | 1.256 | 306.0 | 9.3 | 307.6 |
| H25 | 2.314 | -1.830 | -0.343 | -72.6 | 145.0 | 223.6 |
| H26 | 2.681 | 0.979 | 0.142 | -154.9 | -67.3 | 21.2 |
| H27 | 3.343 | 1.929 | -1.928 | 175.3 | 236.9 | 168.5 |
| H28 | 3.530 | 1.795 | -4.329 | -72.8 | -70.8 | 98.2 |
| H29 | 0.861 | -1.308 | -4.454 | -54.6 | -60.1 | -59.3 |
| H30 | 0.506 | -1.300 | -2.057 | -5.6 | -27.9 | 36.2 |
| H31 | -0.347 | 0.765 | -0.638 | 147.4 | 12.0 | 82.3 |
| H32 | 0.481 | 2.009 | 0.417 | 5.8 | -149.6 | -36.6 |
| H33 | -1.256 | 0.677 | 3.829 | 2.2 | -26.1 | -116.0 |
| H34 | -3.664 | 0.684 | 4.278 | -100.6 | 111.5 | 387.5 |